Enthalpies of homolysis (computed, isolated molecules, 298.15 K, machine-learned potential, ±0.019 eV):

Nc1ccc(F)[nH]1:

| bond | radicals formed | enthalpy of homolysis (eV) |
| --- | --- | --- |
| C-F | Nc1cc[c][nH]1 + [F] (fluorine atom) | 5.577 |
| C-H | Nc1c[c]c(F)[nH]1 + [H] (hydrogen atom) | 5.239 |
| C-H | Nc1[c]cc(F)[nH]1 + [H] (hydrogen atom) | 5.181 |
| C-N | [NH2] (amino radical) + Fc1cc[c][nH]1 | 4.723 |
| N-H | [NH]c1ccc(F)[nH]1 + [H] (hydrogen atom) | 3.348 |
| N-H | NC1=CC=C(F)[N]1 + [H] (hydrogen atom) | 3.065 |

OCc1ccc(O)[nH]1:

| bond | radicals formed | enthalpy of homolysis (eV) |
| --- | --- | --- |
| C-H | OCc1c[c]c(O)[nH]1 + [H] (hydrogen atom) | 5.215 |
| C-H | OCc1[c]cc(O)[nH]1 + [H] (hydrogen atom) | 5.169 |
| C-O | OCc1cc[c][nH]1 + [OH] (hydroxyl radical) | 5.015 |
| C-C | [CH2]O + Oc1cc[c][nH]1 | 4.718 |
| O-H | [O]Cc1ccc(O)[nH]1 + [H] (hydrogen atom) | 4.588 |
| C-H | O[CH]c1ccc(O)[nH]1 + [H] (hydrogen atom) | 3.637 |
| C-O | [OH] (hydroxyl radical) + [CH2]c1ccc(O)[nH]1 | 3.423 |
| N-H | OCC1=CC=C(O)[N]1 + [H] (hydrogen atom) | 3.394 |
| O-H | [O]c1ccc(CO)[nH]1 + [H] (hydrogen atom) | 2.949 |

Oc1ccc(F)[nH]1:

| bond | radicals formed | enthalpy of homolysis (eV) |
| --- | --- | --- |
| C-F | Oc1cc[c][nH]1 + [F] (fluorine atom) | 5.574 |
| C-H | Oc1c[c]c(F)[nH]1 + [H] (hydrogen atom) | 5.255 |
| C-H | Oc1[c]cc(F)[nH]1 + [H] (hydrogen atom) | 5.221 |
| C-O | [OH] (hydroxyl radical) + Fc1cc[c][nH]1 | 4.993 |
| N-H | OC1=CC=C(F)[N]1 + [H] (hydrogen atom) | 3.109 |
| O-H | [O]c1ccc(F)[nH]1 + [H] (hydrogen atom) | 2.845 |

Oc1ccc(O)[nH]1:

| bond | radicals formed | enthalpy of homolysis (eV) |
| --- | --- | --- |
| C-H | Oc1[c]cc(O)[nH]1 + [H] (hydrogen atom) | 5.191 |
| C-O | [OH] (hydroxyl radical) + Oc1cc[c][nH]1 | 4.979 |
| N-H | OC1=CC=C(O)[N]1 + [H] (hydrogen atom) | 2.910 |
| O-H | [O]c1ccc(O)[nH]1 + [H] (hydrogen atom) | 2.719 |

Oc1ccc(S)[nH]1:

| bond | radicals formed | enthalpy of homolysis (eV) |
| --- | --- | --- |
| C-H | Oc1[c]cc(S)[nH]1 + [H] (hydrogen atom) | 5.206 |
| C-H | Oc1c[c]c(S)[nH]1 + [H] (hydrogen atom) | 5.193 |
| C-O | [OH] (hydroxyl radical) + Sc1cc[c][nH]1 | 5.007 |
| C-S | Oc1cc[c][nH]1 + [SH] (sulfanyl radical) | 4.182 |
| N-H | OC1=CC=C(S)[N]1 + [H] (hydrogen atom) | 3.266 |
| S-H | Oc1ccc([S])[nH]1 + [H] (hydrogen atom) | 2.961 |
| O-H | [O]c1ccc(S)[nH]1 + [H] (hydrogen atom) | 2.957 |

Sc1ccc(Cl)[nH]1:

| bond | radicals formed | enthalpy of homolysis (eV) |
| --- | --- | --- |
| C-H | Sc1c[c]c(Cl)[nH]1 + [H] (hydrogen atom) | 5.229 |
| C-H | Sc1[c]cc(Cl)[nH]1 + [H] (hydrogen atom) | 5.204 |
| C-Cl | Sc1cc[c][nH]1 + [Cl] (chlorine atom) | 4.384 |
| C-S | [SH] (sulfanyl radical) + Clc1cc[c][nH]1 | 4.153 |
| N-H | SC1=CC=C(Cl)[N]1 + [H] (hydrogen atom) | 3.594 |
| S-H | [S]c1ccc(Cl)[nH]1 + [H] (hydrogen atom) | 3.074 |

Sc1ccc(S)[nH]1:

| bond | radicals formed | enthalpy of homolysis (eV) |
| --- | --- | --- |
| C-H | Sc1[c]cc(S)[nH]1 + [H] (hydrogen atom) | 5.196 |
| C-S | [SH] (sulfanyl radical) + Sc1cc[c][nH]1 | 4.121 |
| N-H | SC1=CC=C(S)[N]1 + [H] (hydrogen atom) | 3.543 |
| S-H | [S]c1ccc(S)[nH]1 + [H] (hydrogen atom) | 3.115 |

C#CCc1cc[nH]n1:

| bond | radicals formed | enthalpy of homolysis (eV) |
| --- | --- | --- |
| C-H | [C]#CCc1cc[nH]n1 + [H] (hydrogen atom) | 5.784 |
| C-H | C#CCc1[c]c[nH]n1 + [H] (hydrogen atom) | 5.259 |
| C-H | C#CCc1c[c][nH]n1 + [H] (hydrogen atom) | 5.180 |
| C-C | [C]#C + [CH2]c1cc[nH]n1 | 4.956 |
| N-H | C#CCC1=N[N]C=C1 + [H] (hydrogen atom) | 4.599 |
| C-C | C#C[CH2] + [c]1cc[nH]n1 | 4.202 |
| C-H | C#C[CH]c1cc[nH]n1 + [H] (hydrogen atom) | 3.511 |